# (Al2S3)3 clusters (±0.5 kcal/mol), calculated

| isomer | shape | neighbours per atom | relative energy (kcal/mol) |
| --- | --- | --- | --- |
| A | compact | 2.9 | 0 |
| B | compact | 3.1 | 11 |
| C | compact | 3.2 | 14 |
| D | compact | 2.9 | 17 |
| E | flattened | 2.7 | 23 |
| F | compact | 2.8 | 33 |
| G | compact | 2.7 | 52 |
| H | long | 2.7 | 55 |

Isomer A (Å):
atom,x,y,z
S,-1.648,-0.091,2.621
S,-2.111,-3.265,1.404
S,0.415,-2.263,4.293
S,4.243,0.659,-0.066
Al,-1.407,-2.278,3.169
S,2.060,1.119,3.169
Al,2.309,0.826,1.038
S,1.713,-0.337,-2.953
Al,0.607,-0.474,2.970
Al,-1.427,-1.278,0.649
Al,2.804,0.940,-1.625
Al,0.275,0.025,-1.282
S,1.141,2.039,-0.546
S,1.016,-1.217,0.682
S,-1.845,-0.420,-1.295

Neighbours:
Al: 4 with 4 S, 2 with 3 S
S: 6 with 2 Al, 2 with 3 Al, 1 with 4 Al

Isomer B (Å):
S -0.009 1.238 -0.314
Al 2.257 0.299 0.092
S -0.926 1.121 -3.555
Al 0.367 1.309 2.290
Al -1.909 0.364 -1.665
S 2.510 1.310 2.061
S -1.191 2.823 2.565
S -1.084 -0.504 2.171
S 1.826 -1.851 0.182
Al 0.863 1.218 -2.391
Al -0.261 -1.291 0.189
Al -2.118 1.356 1.228
S -3.463 1.403 -0.455
S -1.725 -1.796 -1.317
S 2.942 1.056 -1.925

Neighbours:
Al: 5 with 4 S, 1 with 3 S
S: 7 with 2 Al, 1 with 6 Al, 1 with 3 Al

Isomer C (Å):
S (0.44, 1.35, 0.43); Al (2.81, 0.47, 0.44); S (-0.52, 1.07, -2.83); Al (1.05, 0.85, 2.84); Al (-1.68, 0.55, -1.01); S (3.20, 0.60, 2.58); S (-0.39, 2.34, 3.57); S (-0.45, -0.89, 2.67); S (1.94, -1.41, -0.56); Al (1.30, 0.63, -1.74); Al (0.01, -1.18, 0.51); Al (-1.44, 1.23, 1.98); S (-2.96, 1.60, 0.47); S (-1.72, -1.63, -0.69); S (3.28, 1.54, -1.42)

Neighbours:
Al: 6 with 4 S
S: 6 with 2 Al, 2 with 3 Al, 1 with 6 Al

---

# (Cu2O)5 clusters (machine-learned potential, ±0.05 eV)

isomer,shape,neighbours per atom,relative energy (eV)
A,round,2.4,0.0
B,round,2.4,0.1
C,round,2.9,0.2
D,round,2.3,0.2
E,long,2.5,0.3

Isomer A (Å):
Cu (1.45, 1.37, -1.04); Cu (-2.01, 0.36, 0.78); Cu (1.23, -1.17, -1.52); O (0.15, 2.60, -0.85); O (-1.07, 1.16, 2.19); O (2.60, -0.01, -1.13); O (-0.16, -2.37, -1.21); Cu (2.29, -0.56, 0.61); O (1.38, -1.46, 1.94); Cu (0.41, -2.14, 0.54); Cu (-3.33, 0.30, -1.22); Cu (-0.28, 2.14, 0.87); Cu (-1.45, -1.08, -1.12); Cu (0.16, -0.15, 2.19); Cu (-1.18, 1.35, -1.31)

Neighbours:
Cu: 6 with 2 O, 3 with 1 Cu and 1 O, 1 with 3 Cu
O: 5 with 3 Cu

Isomer B (Å):
O 1.555 1.591 1.141
Cu -0.637 1.992 -0.959
Cu -1.398 -1.026 -0.433
Cu -2.423 1.058 0.251
Cu -1.325 -0.510 1.916
O -1.941 0.520 -1.528
O -2.019 1.255 2.048
Cu 1.040 -0.314 1.441
Cu 1.633 0.860 -0.625
Cu 1.183 3.175 0.180
O 1.571 -0.357 -2.009
Cu -0.305 1.730 1.564
Cu 0.944 -1.529 -0.649
O -0.167 -1.759 0.947
Cu -0.217 0.067 -2.241

Neighbours:
Cu: 8 with 2 O, 2 with 1 O
O: 3 with 4 Cu, 2 with 3 Cu

Isomer C (Å):
atom,x,y,z
O,1.884,1.753,1.194
Cu,-0.378,2.273,-0.861
Cu,-1.424,-1.278,-0.110
Cu,-2.162,1.063,0.182
Cu,-1.047,-0.193,2.015
O,-2.220,-0.000,-1.321
O,-1.721,1.595,1.908
Cu,1.325,-0.138,1.592
Cu,1.723,1.029,-0.560
Cu,1.610,3.372,0.254
O,1.365,-0.121,-1.927
Cu,0.025,1.971,1.548
Cu,0.964,-1.310,-0.482
O,0.053,-1.590,1.218
Cu,-0.479,0.125,-1.911

Neighbours:
Cu: 4 with 2 O, 4 with 1 Cu and 2 O, 1 with 5 Cu, 1 with 1 Cu and 1 O
O: 3 with 3 Cu, 2 with 4 Cu

---

# (LiNa)8 clusters (±0.5 kcal/mol)

| isomer | shape | relative energy (kcal/mol) |
| --- | --- | --- |
| A | compact | 0 |
| B | compact | 1 |
| C | compact | 2 |
| D | compact | 3 |

Isomer A (Å):
Na (0.69, 3.02, -2.49); Na (-0.28, 5.03, 0.75); Na (1.68, -2.85, -0.40); Na (-3.64, -0.63, -1.43); Na (-4.40, 1.95, 1.87); Li (-1.09, 2.31, 2.50); Li (0.72, -0.39, 1.61); Li (0.51, 2.12, 0.30); Li (-4.27, -1.47, 1.61); Na (2.31, 2.69, 2.55); Li (-2.07, 2.51, -0.52); Na (3.02, 0.62, -0.61); Li (-2.12, 0.16, 1.02); Li (-0.18, -0.21, -1.18); Na (-1.94, -0.98, 3.77); Li (-1.46, -2.49, 0.62)

Isomer B (Å):
Na 3.670 1.451 -2.410
Na -1.687 -2.705 -2.138
Na -1.277 -0.556 3.707
Na -3.550 -1.178 0.624
Na -3.874 2.682 0.244
Li 1.048 -0.851 -2.488
Li 0.980 1.489 2.124
Li -1.609 0.534 -1.491
Li 1.139 1.220 -0.668
Na -1.502 3.380 3.333
Li -0.510 3.344 0.139
Na 3.240 -0.559 0.377
Li -1.614 1.117 1.302
Li 2.576 3.369 0.264
Na 0.531 2.690 -3.151
Li -0.187 -1.187 0.391

Isomer C (Å):
Na 1.260 2.649 2.865
Na 0.013 3.511 -0.677
Li -1.216 -1.571 0.707
Li 2.344 1.139 -0.200
Na 4.197 -1.831 0.945
Na -3.018 1.249 0.015
Li 1.332 -0.758 2.452
Na 2.789 -1.144 -2.892
Na -1.680 0.063 3.555
Li -0.246 0.947 1.000
Na 2.806 -4.352 -1.089
Li 1.503 -1.658 -0.211
Li -0.076 0.290 -1.781
Na 2.115 2.360 -3.337
Li 0.793 -3.673 1.502
Li -0.104 -3.106 -1.769

---

# BPO4 clusters (from a machine-learned potential, ±0.05 eV)

isomer,shape,neighbours per atom,relative energy (eV)
A,flat,1.7,0.0
B,long,1.7,0.1
C,flat,2.0,0.7
D,long,2.0,2.2
E,flat,1.7,2.8
F,flat,1.7,2.9
G,long,1.7,3.0

Isomer A (Å):
atom,x,y,z
O,-0.501,-1.959,0.937
O,-1.532,1.549,-0.098
B,-0.050,-0.970,0.419
P,-0.145,1.485,-0.498
O,0.529,0.091,-0.166
O,0.791,2.380,-1.131

Neighbours:
B: 1 with 2 O
O: 2 with 1 P, 1 with 1 B, 1 with 1 B and 1 P
P: 1 with 3 O

Isomer B (Å):
O 0.458 -0.817 1.433
B 0.914 -2.010 1.793
O 0.640 0.365 -0.777
O 1.308 -3.099 2.132
O 1.596 1.423 1.479
P 0.961 0.445 0.628

Neighbours:
B: 1 with 2 O
O: 2 with 1 P, 1 with 1 B and 1 P, 1 with 1 B
P: 1 with 3 O

Isomer C (Å):
O (-1.13, -0.86, -1.85); O (0.66, 1.69, 1.79); B (0.20, 1.06, 0.86); O (-0.07, -0.53, 0.62); O (-0.34, 1.38, -0.57); P (-0.59, -0.12, -0.74)

Neighbours:
B: 1 with 3 O
O: 2 with 1 B and 1 P, 1 with 1 P, 1 with 1 B
P: 1 with 3 O